Calculated positions (Å), a relaxed molecule. Atoms in the order of the SMILES, hydrogens last

Positions:
C1 2.336 -0.046 1.426
C2 1.727 -0.748 0.469
C3 1.251 -0.171 -0.828
C4 -0.266 -0.266 -0.980
C5 -1.032 0.496 0.083
Cl6 -0.687 2.258 -0.053
C7 -2.536 0.357 -0.027
Cl8 -3.033 -1.323 0.325
H9 2.533 1.010 1.303
H10 2.655 -0.509 2.348
H11 1.539 -1.805 0.628
H12 1.568 0.869 -0.907
H13 1.710 -0.714 -1.657
H14 -0.576 -1.311 -0.913
H15 -0.569 0.103 -1.962
H16 -0.700 0.211 1.079
H17 -3.037 0.993 0.695
H18 -2.879 0.596 -1.029

Bonds of each atom but hydrogen, with their lengths:
C1: C2 1.334, H9 1.081, H10 1.080
C2: C1 1.334, C3 1.497, H11 1.085
C3: C2 1.497, C4 1.528, H12 1.090, H13 1.092
C4: C3 1.528, C5 1.516, H14 1.092, H15 1.092
C5: C4 1.516, Cl6 1.801, C7 1.514, H16 1.088
Cl6: C5 1.801
C7: C5 1.514, Cl8 1.787, H17 1.085, H18 1.086
Cl8: C7 1.787

Double bond: C1=C2

SMILES: C=CCC[C@@H](Cl)CCl